# Isomers, calculated (isolated molecules, 298.15 K)

## C7H10O3 (±0.2 kcal/mol)

isomer: relative enthalpy (kcal/mol)
- CC(=O)[C@H]1C[C@@H](C)C(=O)O1: 0.0
- CC(=O)[C@H]1C[C@H](C)C(=O)O1: 0.1

## C13H19F2N5OS (±0.3 kcal/mol)

- Cc1ncc(/N=N/[C@H]2C[C@@H](C(F)F)[C@]3(CO)NCNC[C@@H]23)s1: 0.0
- Cc1ncc(/N=N/[C@H]2C[C@H](C(F)F)[C@@]3(CO)NCNC[C@@H]23)s1: 2.7
- Cc1ncc(/N=N/[C@H]2C[C@@H](C(F)F)[C@@]3(CO)NCNC[C@H]23)s1: 2.8
- Cc1ncc(/N=N/[C@H]2C[C@H](C(F)F)[C@@]3(CO)NCNC[C@H]23)s1: 3.6

## C4H4FN (±0.16 kcal/mol)

- N#CC/C=C\F: 0.0
- N#CC/C=C/F: 0.2